**Bond dissociation enthalpy by substituent (calculated, isolated molecules, 298.15 K, ±2 kJ/mol)**

| substituent | molecule | product | bond dissociation enthalpy (kJ/mol) |
| --- | --- | --- | --- |
| vinyl | C=CCOC(=O)c1cccc(C(C)C)c1 | C=C[CH]OC(=O)c1cccc(C(C)C)c1 + [H] | 347 |
| acetyl | CC(=O)COC(=O)c1cccc(C(C)C)c1 | CC(=O)[CH]OC(=O)c1cccc(C(C)C)c1 + [H] | 376 |
| cyano | CC(C)c1cccc(C(=O)OCC#N)c1 | CC(C)c1cccc(C(=O)O[CH]C#N)c1 + [H] | 377 |
| carboxy | CC(C)c1cccc(C(=O)OCC(=O)O)c1 | CC(C)c1cccc(C(=O)O[CH]C(=O)O)c1 + [H] | 384 |
| methoxycarbonyl | COC(=O)COC(=O)c1cccc(C(C)C)c1 | COC(=O)[CH]OC(=O)c1cccc(C(C)C)c1 + [H] | 385 |
| carbamoyl | CC(C)c1cccc(C(=O)OCC(N)=O)c1 | CC(C)c1cccc(C(=O)O[CH]C(N)=O)c1 + [H] | 387 |
| acetamido | CC(=O)NCOC(=O)c1cccc(C(C)C)c1 | CC(=O)N[CH]OC(=O)c1cccc(C(C)C)c1 + [H] | 410 |
| chloro | CC(C)c1cccc(C(=O)OCCl)c1 | CC(C)c1cccc(C(=O)O[CH]Cl)c1 + [H] | 411 |
| methylsulfonyl | CC(C)c1cccc(C(=O)OCS(C)(=O)=O)c1 | CC(C)c1cccc(C(=O)O[CH]S(C)(=O)=O)c1 + [H] | 414 |
| dimethylamino | CC(C)c1cccc(C(=O)OCN(C)C)c1 | CC(C)c1cccc(C(=O)O[CH]N(C)C)c1 + [H] | 414 |
| hydroxymethyl | CC(C)c1cccc(C(=O)OCCO)c1 | CC(C)c1cccc(C(=O)O[CH]CO)c1 + [H] | 415 |
| acetoxy | CC(=O)OCOC(=O)c1cccc(C(C)C)c1 | CC(=O)O[CH]OC(=O)c1cccc(C(C)C)c1 + [H] | 421 |

| substituent | molecule | product | bond dissociation enthalpy (kJ/mol) |
| --- | --- | --- | --- |
| phenyl | O=C(NCBr)OCc1ccccc1 | O=C(N[CH]Br)OCc1ccccc1 + [H] | 400 |
| dimethylamino | CN(C)COC(=O)NCBr | CN(C)COC(=O)N[CH]Br + [H] | 404 |
| hydroxy | O=C(NCBr)OCO | O=C(N[CH]Br)OCO + [H] | 405 |
| hydroxymethyl | O=C(NCBr)OCCO | O=C(N[CH]Br)OCCO + [H] | 405 |
| fluoro | O=C(NCBr)OCF | O=C(N[CH]Br)OCF + [H] | 405 |
| bromo | O=C(NCBr)OCBr | O=C(N[CH]Br)OCBr + [H] | 405 |
| acetamido | CC(=O)NCOC(=O)NCBr | CC(=O)NCOC(=O)N[CH]Br + [H] | 405 |
| trifluoromethyl | O=C(NCBr)OCC(F)(F)F | O=C(N[CH]Br)OCC(F)(F)F + [H] | 406 |
| nitro | O=C(NCBr)OC[N+](=O)[O-] | O=C(N[CH]Br)OC[N+](=O)[O-] + [H] | 406 |
| carbamoyl | NC(=O)COC(=O)NCBr | NC(=O)COC(=O)N[CH]Br + [H] | 407 |
| chloro | O=C(NCBr)OCCl | O=C(N[CH]Br)OCCl + [H] | 407 |
| acetyl | CC(=O)COC(=O)NCBr | CC(=O)COC(=O)N[CH]Br + [H] | 409 |

| substituent | molecule | product | bond dissociation enthalpy (kJ/mol) |
| --- | --- | --- | --- |
| ethyl | CCCOC(=O)OCCC | CCC[O] + CCCO[C]=O | 427 |
| isopropenyl | C=C(C)COC(=O)OCCC | C=C(C)CO[C]=O + CCC[O] | 427 |
| propynyl | CC#CCOC(=O)OCCC | CC#CCO[C]=O + CCC[O] | 428 |
| H | CCCOC(=O)OC | CCC[O] + CO[C]=O | 429 |
| 4-pyridyl | CCCOC(=O)OCc1ccncc1 | CCC[O] + O=[C]OCc1ccncc1 | 430 |
| acetamido | CCCOC(=O)OCNC(C)=O | CCC[O] + CC(=O)NCO[C]=O | 431 |
| acetyl | CCCOC(=O)OCC(C)=O | CCC[O] + CC(=O)CO[C]=O | 435 |